Bond dissociation enthalpies (calculated, isolated molecules, 298.15 K, ±2 kJ/mol)

CC#CCN=CC=O:

| bond | radicals formed | bond dissociation enthalpy (kJ/mol) |
| --- | --- | --- |
| C-C | [CH3] (methyl radical) + [C]#CCN=CC=O | 529.2 |
| C-C | [C]#CC + [CH2]N=CC=O | 442.0 |
| C-H | CC#CCN=[C]C=O + [H] (hydrogen atom) | 406.1 |
| C-H | CC#CCN=C[C]=O + [H] (hydrogen atom) | 389.7 |
| C-H | [CH2]C#CCN=CC=O + [H] (hydrogen atom) | 382.1 |
| C-C | [CH]=NCC#CC + [CH]=O (formyl radical) | 346.4 |
| C-H | CC#C[CH]N=CC=O + [H] (hydrogen atom) | 315.4 |
| C-N | [CH2]C#CC + [N]=CC=O | 264.0 |

ClCN(c1ccncc1)C12CCSC1CCCN2:

| bond | radicals formed | bond dissociation enthalpy (kJ/mol) |
| --- | --- | --- |
| C-H | ClCN(c1[c]cncc1)C12CCSC1CCCN2 + [H] (hydrogen atom) | 476.1 |
| C-H | ClCN(c1c[c]ncc1)C12CCSC1CCCN2 + [H] (hydrogen atom) | 449.6 |
| C-H | ClCN(c1ccncc1)C12CCSC1C[CH]CN2 + [H] (hydrogen atom) | 420.9 |
| C-H | ClCN(c1ccncc1)C12[CH]CSC1CCCN2 + [H] (hydrogen atom) | 414.5 |
| N-H | ClCN(c1ccncc1)C12CCSC1CCC[N]2 + [H] (hydrogen atom) | 413.0 |
| C-H | ClCN(c1ccncc1)C12CCSC1[CH]CCN2 + [H] (hydrogen atom) | 409.0 |
| C-N | ClC[N]C12CCSC1CCCN2 + [c]1ccncc1 | 402.3 |
| C-H | Cl[CH]N(c1ccncc1)C12CCSC1CCCN2 + [H] (hydrogen atom) | 401.9 |
| C-H | ClCN(c1ccncc1)C12CCSC1CC[CH]N2 + [H] (hydrogen atom) | 383.0 |
| C-H | ClCN(c1ccncc1)C12C[CH]SC1CCCN2 + [H] (hydrogen atom) | 380.9 |
| C-H | ClCN(c1ccncc1)C12CCS[C]1CCCN2 + [H] (hydrogen atom) | 368.8 |
| C-Cl | [Cl] (chlorine atom) + [CH2]N(c1ccncc1)C12CCSC1CCCN2 | 334.6 |
| C-N | [CH2]Cl + c1cc([N]C23CCSC2CCCN3)ccn1 | 307.4 |
| C-N | ClC[N]c1ccncc1 + C1CN[C]2CCSC2C1 | 294.7 |

Cc1ccnn1B(O)O[Si](C)(C)C:

| bond | radicals formed | bond dissociation enthalpy (kJ/mol) |
| --- | --- | --- |
| B-O | Cc1ccnn1[B]O + C[Si](C)(C)[O] | 649.6 |
| B-O | Cc1ccnn1[B]O[Si](C)(C)C + [OH] (hydroxyl radical) | 636.6 |
| O-Si | Cc1ccnn1B([O])O + C[Si](C)C | 576.1 |
| B-N | CC1=CC=N[N]1 + C[Si](C)(C)O[B]O | 549.5 |
| O-H | Cc1ccnn1B([O])O[Si](C)(C)C + [H] (hydrogen atom) | 510.1 |
| C-H | Cc1[c]cnn1B(O)O[Si](C)(C)C + [H] (hydrogen atom) | 503.3 |
| C-H | Cc1c[c]nn1B(O)O[Si](C)(C)C + [H] (hydrogen atom) | 487.3 |
| C-C | [CH3] (methyl radical) + C[Si](C)(C)OB(O)n1[c]ccn1 | 467.6 |
| C-H | [CH2][Si](C)(C)OB(O)n1nccc1C + [H] (hydrogen atom) | 425.7 |
| C-Si | Cc1ccnn1B(O)O[Si](C)C + [CH3] (methyl radical) | 401.8 |
| C-H | [CH2]c1ccnn1B(O)O[Si](C)(C)C + [H] (hydrogen atom) | 376.1 |

C=CC(COC)OC=N:

| bond | radicals formed | bond dissociation enthalpy (kJ/mol) |
| --- | --- | --- |
| C-H | [CH]=CC(COC)OC=N + [H] (hydrogen atom) | 467.7 |
| C-H | C=[C]C(COC)OC=N + [H] (hydrogen atom) | 457.3 |
| C-H | C=CC(COC)O[C]=N + [H] (hydrogen atom) | 422.7 |
| N-H | C=CC(COC)OC=[N] + [H] (hydrogen atom) | 414.7 |
| C-C | [CH]=C (vinyl radical) + COC[CH]OC=N | 413.8 |
| C-O | C=CC([O])COC + [CH]=N | 407.0 |
| C-H | [CH2]OCC(C=C)OC=N + [H] (hydrogen atom) | 404.3 |
| C-H | C=CC([CH]OC)OC=N + [H] (hydrogen atom) | 396.3 |
| C-O | [CH2]C(C=C)OC=N + C[O] (methoxy radical) | 359.4 |
| C-H | C=C[C](COC)OC=N + [H] (hydrogen atom) | 356.8 |
| C-O | C=CC(C[O])OC=N + [CH3] (methyl radical) | 347.8 |
| C-C | C=C[CH]OC=N + [CH2]OC | 293.3 |
| C-O | C=C[CH]COC + N=C[O] | 283.1 |

O=[N+]([O-])N1CCCCC1:

| bond | radicals formed | bond dissociation enthalpy (kJ/mol) |
| --- | --- | --- |
| C-H | O=[N+]([O-])N1C[CH]CCC1 + [H] (hydrogen atom) | 420.1 |
| C-H | O=[N+]([O-])N1CC[CH]CC1 + [H] (hydrogen atom) | 414.4 |
| C-H | O=[N+]([O-])N1[CH]CCCC1 + [H] (hydrogen atom) | 389.0 |
| N-N | O=[N+][O-] + C1CC[N]CC1 | 204.2 |

COC(=O)c1cc(C(F)(F)F)[nH]n1:

| bond | radicals formed | bond dissociation enthalpy (kJ/mol) |
| --- | --- | --- |
| C-H | COC(=O)c1[c]c(C(F)(F)F)[nH]n1 + [H] (hydrogen atom) | 515.1 |
| C-F | COC(=O)c1cc([C](F)F)[nH]n1 + [F] (fluorine atom) | 500.3 |
| C-C | COC(=O)c1c[c][nH]n1 + F[C](F)F | 477.8 |
| N-H | COC(=O)C1=N[N]C(C(F)(F)F)=C1 + [H] (hydrogen atom) | 472.0 |
| C-C | CO[C]=O + FC(F)(F)c1c[c]n[nH]1 | 463.4 |
| C-O | C[O] (methoxy radical) + O=[C]c1cc(C(F)(F)F)[nH]n1 | 420.8 |
| C-H | [CH2]OC(=O)c1cc(C(F)(F)F)[nH]n1 + [H] (hydrogen atom) | 416.0 |
| C-O | [CH3] (methyl radical) + [O]C(=O)c1cc(C(F)(F)F)[nH]n1 | 372.6 |